# Conformers, computed (gas phase, atoms numbered as in the SMILES, hydrogens last, ±0.1 kcal/mol)

## CN(C1C[C@H]2CCCC[C@@H]2C1)[C@H]1SCCCN1C(F)(F)F

| conformer | shape | relative energy (kcal/mol) |
| --- | --- | --- |
| 1 | C1-N2-C3-C4 -55°; C1-N2-C12-S13 69°; C16-N17-C18-F19 50° | 0.00 |
| 2 | C1-N2-C3-C4 172°; C1-N2-C12-S13 -76°; C16-N17-C18-F19 171° | 1.33 |
| 3 | C1-N2-C3-C4 51°; C1-N2-C12-S13 75°; C16-N17-C18-F19 50° | 1.88 |
| 4 | C1-N2-C3-C4 -62°; C1-N2-C12-S13 164°; C16-N17-C18-F19 -21°; C4 on C5 equatorial; C11 on C10 equatorial; N2 on C12 equatorial; C18 on N17 axial | 2.85 |
| 5 | C1-N2-C3-C4 -60°; C1-N2-C12-S13 179°; C16-N17-C18-F19 56° | 3.49 |

## CN(C1C[C@H]2CCCC[C@@H]2C1)[C@@H]1SCCCN1C(F)(F)F

| conformer | shape | relative energy (kcal/mol) |
| --- | --- | --- |
| 1 | C1-N2-C3-C4 -79°; C1-N2-C12-S13 -52°; C16-N17-C18-F19 -57°; C4 on C5 equatorial; C11 on C10 equatorial; N2 on C12 axial; C18 on N17 axial | 0.00 |
| 2 | C1-N2-C3-C4 161°; C1-N2-C12-S13 -44°; C16-N17-C18-F19 -51°; C4 on C5 equatorial; C11 on C10 equatorial; N2 on C12 axial; C18 on N17 axial | 0.20 |
| 3 | C1-N2-C3-C4 171°; C1-N2-C12-S13 63°; C16-N17-C18-F19 -168°; C4 on C5 equatorial; C11 on C10 equatorial; N2 on C12 axial; C18 on N17 axial | 0.60 |
| 4 | C1-N2-C3-C4 67°; C1-N2-C12-S13 -170°; C16-N17-C18-F19 -166°; C4 on C5 equatorial; C11 on C10 equatorial; N2 on C12 axial; C18 on N17 axial | 1.32 |
| 5 | C1-N2-C3-C4 51°; C1-N2-C12-S13 37°; C16-N17-C18-F19 161°; C4 on C5 equatorial; C11 on C10 equatorial; N2 on C12 equatorial; C18 on N17 axial | 1.80 |